Computed isomers of C6H8N2S (isolated molecules, 298.15 K, machine-learned potential, ±0.4 kcal/mol):

isomer: ΔH relative to the lowest isomer listed (kcal/mol)
- CSc1cc(N)ccn1: 0.0
- NCc1ncccc1S: 6.6
- NCc1cccnc1S: 6.8
- NCc1ccnc(S)c1: 6.8
- CCc1cnc(S)cn1: 7.9
- CSc1cnc(C)cn1: 8.0